Relaxed molecules: calculated positions (Å); atoms in the order of the SMILES, hydrogens last

CC#CC/C(=N/CCOC)OC

27
CC#CC/C(=N/CCOC)OC
C -0.370 4.919 0.668
C -0.600 3.677 -0.066
C -0.801 2.652 -0.666
C -1.035 1.393 -1.377
C -0.121 0.286 -0.910
N -0.595 -0.684 -0.253
C 0.337 -1.710 0.188
C -0.431 -2.759 0.957
O 0.478 -3.748 1.382
C -0.165 -4.757 2.121
O 1.208 0.365 -1.173
C 1.682 1.343 -2.094
H 0.184 4.724 1.584
H 0.200 5.625 0.068
H -1.316 5.385 0.935
H -0.925 1.552 -2.451
H -2.047 1.042 -1.195
H 1.114 -1.283 0.826
H 0.843 -2.171 -0.662
H -0.930 -2.298 1.818
H -1.208 -3.197 0.319
H 0.592 -5.477 2.421
H -0.927 -5.264 1.521
H -0.644 -4.346 3.015
H 1.413 2.349 -1.782
H 2.762 1.238 -2.097
H 1.303 1.148 -3.097

O=C(O)[C@H](CF)Cc1ccccc1

24
O=C(O)[C@H](CF)Cc1ccccc1
O -0.924 -2.526 1.000
C -1.446 -1.449 1.113
O -1.744 -0.911 2.315
C -1.859 -0.556 -0.028
C -1.522 -1.249 -1.333
F -1.945 -0.444 -2.385
C -1.240 0.852 0.078
C 0.262 0.854 -0.008
C 0.901 1.010 -1.239
C 2.288 0.987 -1.328
C 3.058 0.807 -0.185
C 2.432 0.655 1.048
C 1.045 0.680 1.135
H -1.457 -1.556 2.974
H -2.945 -0.442 0.039
H -2.029 -2.207 -1.416
H -0.449 -1.401 -1.434
H -1.562 1.298 1.018
H -1.654 1.449 -0.732
H 0.301 1.150 -2.131
H 2.766 1.115 -2.289
H 4.136 0.791 -0.252
H 3.025 0.521 1.942
H 0.563 0.572 2.098